Computed vibrations of CC(=O)CC=C=Cc1cccs1, C10H10OS (gas phase, harmonic):

Frequencies (harmonic, cm-1): 26, 34, 56, 69, 105, 141, 164, 234, 285, 329, 374, 435, 500, 504, 550, 575, 604, 656, 674, 707, 753, 765, 820, 844, 871, 897, 906, 915, 943, 1043, 1062, 1066, 1098, 1122, 1170, 1223, 1243, 1261, 1290, 1316, 1375, 1396, 1442, 1470, 1480, 1486, 1488, 1577, 1775, 2011, 3041, 3062, 3111, 3125, 3146, 3149, 3164, 3210, 3226, 3256
Zero-point energy: 106.7 kcal/mol
Entropy at 298.15 K (vibrations below 60 cm^-1 counted as 60): 467.4 J/(mol K)
Rotational constants (GHz): 1.828, 0.398, 0.345